Distorted molecules, calculated forces (meV/Å, ±9) and positions (Å). Atoms in the order of the SMILES, hydrogens last

**O=C(Cc1ccc([N+](=O)[O-])cc1)C[C@H](O)S**

Energy above the relaxed shape: 6726 meV

27
forces, positions
O 1121 -1526 2305 -0.941 1.324 0.974
C -898 308 -3170 -0.755 1.449 -0.191
C 3759 1712 3149 0.204 0.673 -1.175
C 3573 -889 610 0.979 -0.385 -0.410
C -8639 -9370 2222 2.388 -0.181 -0.070
C 10152 12850 -3788 2.843 -1.255 0.779
C -2586 -12142 4979 2.274 -2.277 0.998
N -2286 -4881 2174 2.915 -3.378 1.737
O -2246 2616 -2014 2.370 -4.476 2.172
O 6104 2801 95 4.037 -3.344 2.012
C -3941 -6399 953 1.027 -2.548 0.732
C -8730 8673 -6019 0.475 -1.679 0.017
C 6521 4506 -2743 -1.668 2.453 -0.838
C -880 286 -840 -3.074 2.287 -0.702
O 9 -1274 176 -3.410 2.343 0.637
S -3660 467 1732 -3.303 0.699 -1.656
H -662 -191 -1045 -0.293 0.332 -2.036
H -3062 -1200 13 1.175 1.402 -1.422
H 4730 7566 -1291 2.860 0.603 -0.171
H -1240 -270 194 3.937 -1.163 1.024
H 1592 916 619 0.401 -3.478 0.868
H 3141 -1455 958 -0.743 -1.571 -0.287
H -615 -1566 -537 -1.359 3.457 -0.323
H -1776 -1071 2321 -1.205 2.726 -1.951
H -822 -559 -28 -3.490 3.159 -1.211
H -845 606 223 -2.691 1.808 1.057
H 2187 -513 -1251 -4.669 0.675 -1.092

**C=CC[C@H](O)/C=C/C(=O)B(O)O**

Energy above the relaxed shape: 675 meV

23
forces, positions
C 10 17 -25 1.847 1.749 2.448
C -13 -32 6 1.642 0.440 2.577
C 54 -54 36 1.903 -0.567 1.502
C -15 60 206 0.642 -1.319 1.077
O -2 35 0 1.072 -2.369 0.230
C 128 -1270 -3091 -0.346 -0.402 0.430
C -3684 6967 7878 -0.656 -0.534 -0.940
C 688 -1041 -686 -1.687 0.513 -1.411
O 505 -527 149 -2.245 1.356 -0.711
B -98 143 44 -2.074 0.508 -2.968
O 28 -29 30 -1.518 -0.403 -3.802
O -49 32 -77 -2.961 1.433 -3.393
H -2 11 14 1.644 2.433 3.258
H -7 0 3 2.229 2.167 1.526
H 2 2 0 1.257 0.056 3.516
H -14 29 -4 2.611 -1.321 1.856
H 4 10 -16 2.337 -0.088 0.624
H 23 -24 29 0.174 -1.733 1.980
H -8 -8 13 0.299 -2.862 -0.055
H -148 44 -342 -0.786 0.361 1.062
H 2608 -4362 -4130 -0.279 -1.168 -1.541
H -10 3 -27 -1.823 -0.309 -4.707
H 2 -6 -9 -3.229 1.972 -2.639

**OCC/C=C(/O)CCCO**

Energy above the relaxed shape: 1032 meV

24
forces, positions
O 108 -109 -291 -1.863 0.224 1.476
C -618 -834 1863 -2.361 -0.907 0.767
C 8 6311 -5232 -1.461 -1.453 -0.257
C 1161 -1464 1472 -0.069 -1.601 0.061
C -203 168 -183 1.053 -0.967 -0.310
O -176 -3 -26 2.281 -1.305 0.197
C 27 -5 4 1.187 0.141 -1.304
C -10 0 17 1.689 1.450 -0.692
C -31 8 -4 0.758 1.994 0.375
O 12 17 23 -0.541 2.205 -0.151
H 2 12 19 -0.993 -0.020 1.805
H 179 -95 -236 -3.350 -0.627 0.414
H -486 195 650 -2.473 -1.753 1.452
H -25 -2413 1981 -1.454 -0.474 -1.120
H -597 -1605 -272 -1.902 -2.160 -0.894
H 692 -137 238 0.029 -2.421 0.772
H -21 -10 1 2.172 -2.026 0.823
H -1 -6 1 1.895 -0.191 -2.066
H -58 -19 12 0.235 0.320 -1.792
H 0 0 -2 1.779 2.188 -1.489
H 13 -3 1 2.680 1.309 -0.259
H 3 4 2 0.723 1.297 1.219
H 11 -1 -2 1.148 2.940 0.755
H 10 -8 -38 -1.161 1.674 0.362

**COc1ccc([C@H]2N[C@@H]2[S@@](C)=O)cc1**

Energy above the relaxed shape: 370 meV

27
forces, positions
C 1171 304 1446 1.663 -0.317 4.527
O -2217 670 -4607 0.663 -1.025 3.942
C 250 -1108 2046 0.322 -0.487 2.587
C 184 -82 440 -0.706 -1.148 1.914
C -6 18 -47 -1.091 -0.724 0.654
C -13 -26 -16 -0.461 0.360 0.039
C -30 -20 35 -0.859 0.766 -1.333
N 1 5 0 -0.352 2.050 -1.845
C 25 0 -4 0.139 0.814 -2.428
S -44 -4 -18 -0.425 0.472 -4.102
C -9 5 -30 -0.551 -1.307 -3.900
O 39 -12 14 -1.809 1.011 -4.153
C 1 7 -12 0.555 1.015 0.721
C 102 -159 422 0.953 0.601 1.991
H 56 3 -58 2.609 -0.366 3.985
H -31 80 -10 1.408 0.728 4.715
H 507 319 352 1.760 -0.841 5.472
H -8 2 -21 -1.190 -1.983 2.399
H 4 0 8 -1.894 -1.239 0.143
H 12 3 2 -1.865 0.503 -1.641
H 2 1 11 -1.063 2.430 -2.469
H -6 3 -1 1.179 0.569 -2.243
H 4 11 19 -0.874 -1.722 -4.852
H 13 -4 1 0.427 -1.703 -3.632
H -6 -3 11 -1.283 -1.514 -3.122
H -1 -10 14 1.030 1.871 0.261
H -2 -4 -4 1.742 1.136 2.497

**N[C@H](CCC(=O)O)C(F)F**

Energy above the relaxed shape: 8220 meV

19
forces, positions
N 1301 -5085 4449 0.814 -0.624 -0.867
C 2581 -1105 -6783 -0.435 -0.025 -0.975
C -7538 3519 11180 -0.728 0.515 0.205
C -1064 -7757 1711 0.280 1.378 0.963
C -3271 -650 -3497 1.302 0.264 1.960
O 4004 4474 618 0.792 -0.880 2.156
O -3038 -4286 610 2.636 0.891 2.087
C -12456 4891 16166 -1.380 -0.781 -1.756
F 1755 308 -984 -1.954 -1.904 -0.922
F 5208 -5884 -15685 -1.144 -1.099 -2.797
H 1153 -127 -4017 1.196 -1.184 -1.542
H 608 2643 620 0.557 -1.614 -0.408
H 5 1592 -547 -0.245 0.724 -1.713
H 1436 816 -2935 -1.129 -0.210 1.150
H 3189 -808 -767 -1.880 1.063 0.244
H -2244 3031 3013 -0.024 1.771 1.814
H 4520 3583 -3571 0.964 1.787 0.446
H 978 1146 174 3.025 0.003 2.285
H 2873 -299 247 -2.518 -0.235 -1.777

**C#CCCNC(=O)[C@H](N)C(=O)O**

Energy above the relaxed shape: 2623 meV

22
forces, positions
C 47 -666 -857 2.665 -0.465 -0.973
C -1140 1693 2584 2.464 0.382 -0.153
C 2464 -1246 -3510 2.108 1.356 1.016
C -2393 -6489 -1110 0.978 0.989 1.828
N 6994 8817 5880 -0.340 0.701 0.989
C -2556 -13271 -2237 -0.695 -0.393 0.702
O -1065 3084 -945 -0.286 -1.537 1.163
C 789 -3056 -1352 -1.796 -0.427 -0.393
N 6454 1144 879 -2.152 -1.860 -0.777
C -2005 3176 4101 -1.313 0.340 -1.677
O 806 -910 -1122 -1.220 1.556 -1.490
O 62 -2623 -775 -1.286 -0.301 -2.764
H 110 97 103 2.783 -1.194 -1.740
H -36 822 -168 1.998 2.313 0.555
H 108 310 378 3.009 1.357 1.615
H -940 2391 2381 0.779 1.667 2.540
H -333 1929 -655 1.160 -0.058 2.309
H -1263 2366 -2111 -0.478 1.419 0.379
H -1109 1131 43 -2.642 0.004 0.054
H -2070 1360 -1410 -1.462 -2.463 -0.149
H -3073 -719 703 -3.072 -2.070 -0.690
H 149 661 -805 -1.539 -1.236 -2.391

**CC#CC(=O)C(=O)OC(C)=O**

Energy above the relaxed shape: 3500 meV

17
forces, positions
C -474 -2407 1724 -2.182 -2.316 -2.727
C -7867 -4338 -7433 -1.206 -1.713 -1.788
C 7340 7453 7231 -0.367 -1.245 -1.200
C 516 -8523 -3180 0.453 -0.303 -0.294
O -1162 3795 483 1.378 -1.010 0.181
C 4930 -5591 12511 0.291 1.135 -0.532
O -3148 6683 -9460 0.055 1.756 -1.379
O 1386 2862 -3569 1.007 1.674 0.692
C -1510 -1542 -2242 0.688 1.334 1.903
C 3601 -742 3127 1.618 1.798 2.858
O -1926 -1193 2105 -0.288 0.653 1.984
H -1318 2412 351 -1.696 -3.352 -3.081
H 991 382 -2074 -3.011 -2.618 -1.944
H 902 -873 1302 -2.610 -1.670 -3.562
H 113 189 -877 1.304 1.597 3.906
H -2263 625 33 2.683 1.304 2.724
H -110 808 -32 1.838 2.832 2.716

**N#CC[C@H](C=O)Cc1ccc([N+](=O)[O-])cc1**

Energy above the relaxed shape: 2236 meV

26
forces, positions
N -232 -134 -140 -1.527 -2.189 -2.888
C 524 486 -285 -0.777 -2.334 -2.022
C 380 997 -466 0.217 -2.350 -0.953
C -3109 680 709 1.469 -1.445 -1.230
C -1652 -4457 4567 2.409 -1.468 -0.110
O 665 2787 -3578 2.220 -2.199 0.935
C 6011 -2210 -6948 0.954 0.066 -1.416
C -4047 950 3732 0.231 0.684 -0.459
C 838 1601 3378 0.809 1.082 0.701
C 2660 1076 2580 -0.017 1.627 1.715
C -411 -1031 -1267 -1.366 1.763 1.618
N 1269 3583 1956 -2.192 2.236 2.665
O -1572 -1128 -699 -1.532 2.680 3.652
O 304 -888 325 -3.371 2.493 2.452
C -865 -1756 -2222 -1.981 1.391 0.461
C -1125 -429 -3377 -1.184 0.761 -0.509
H 345 -1078 491 0.516 -3.351 -0.804
H -35 -41 731 -0.301 -1.974 -0.091
H 404 381 -981 1.968 -1.855 -2.080
H 1566 1173 -167 3.311 -0.951 -0.195
H -1847 -727 350 1.976 0.629 -1.602
H 145 -72 782 0.481 0.096 -2.428
H -1462 -35 -925 1.907 1.039 0.988
H -506 -1148 -1825 0.423 2.070 2.690
H 847 69 249 -3.073 1.440 0.310
H 905 1347 3029 -1.650 0.318 -1.563